# Bonds broken and formed (calculated, gas phase, 298.15 K, bond dissociation enthalpies in kJ/mol, ±2 kJ/mol)

CCC(N)C(=O)NCOC(C)=O + OO -> CCO + CC(=O)OCNC(=O)C(N)O; broken C-C in CCC(N)C(=O)NCOC(C)=O 315.1, O-O in OO 209.5; formed C-O in CCO 392.7, C-O in CC(=O)OCNC(=O)C(N)O 368.8; ΔH 524.6 - 761.5 = -236.9 kJ/mol

COOCCC(C)=O + CCl -> COOC + CC(=O)CCCl; broken O-C in COOCCC(C)=O 289.3, C-Cl in CCl 349.7; formed O-C in COOC 278.5, C-Cl in CC(=O)CCCl 353.3; ΔH 639.0 - 631.8 = 7.2 kJ/mol